**Bond lengths and angles, calculated (gas phase, atoms numbered as in the SMILES, hydrogens last)**

O[C@H](S)c1cccs1

bond	length (Å)
O1-C2	1.408
C2-S3	1.828
C2-C4	1.490
C4:C5	1.366
C5:C6	1.421
C6:C7	1.366
C7:S8	1.712
S8:C4	1.718

angle	value (degrees)
O1-C2-S3	111.9
O1-C2-C4	108.2
S3-C2-C4	112.8
C2-C4-C5	127.8
C2-C4-S8	120.6
C5-C4-S8	111.5
C4-C5-C6	112.6
C5-C6-C7	112.2
C6-C7-S8	112.0
C7-S8-C4	91.7

O=C(Nc1ncc[nH]1)c1ccc(/C=N/O)c2nnncc12

bond	length (Å)
O1=C2	1.224
C2-N3	1.359
N3-C4	1.390
C4:N5	1.307
N5:C6	1.380
C6:C7	1.365
C7:N8	1.380
C2-C9	1.492
C9:C10	1.379
C10:C11	1.405
C11:C12	1.380
C12-C13	1.464
C13=N14	1.279
N14-O15	1.388
C12:C16	1.423
C16:N17	1.371
N17:N18	1.284
N18:N19	1.367
N19:C20	1.309
C20:C21	1.416
N8:C4	1.349
C21:C9	1.419
C21:C16	1.401

angle	value (degrees)
O1-C2-N3	122.7
O1-C2-C9	122.4
N3-C2-C9	114.9
C2-N3-C4	125.1
N3-C4-N5	122.8
N3-C4-N8	123.7
N5-C4-N8	113.6
C4-N5-C6	104.1
N5-C6-C7	110.7
C6-C7-N8	105.5
C7-N8-C4	106.1
C2-C9-C10	121.1
C2-C9-C21	120.5
C10-C9-C21	118.3

C=C[C@H](O/C=C/CN)N(C)C

bond	length (Å)
C1=C2	1.330
C2-C3	1.502
C3-O4	1.439
O4-C5	1.358
C5=C6	1.332
C6-C7	1.498
C7-N8	1.466
C3-N9	1.427
N9-C10	1.454
N9-C11	1.456

angle	value (degrees)
C1-C2-C3	124.6
C2-C3-O4	111.2
C2-C3-N9	111.7
O4-C3-N9	110.5
C3-O4-C5	115.2
O4-C5-C6	122.7
C5-C6-C7	122.1
C6-C7-N8	115.1
C3-N9-C10	112.2
C3-N9-C11	114.1
C10-N9-C11	110.9

C=C[C@H](O/C=C\CN)N(C)C

bond	length (Å)
C1=C2	1.330
C2-C3	1.502
C3-O4	1.438
O4-C5	1.361
C5=C6	1.333
C6-C7	1.493
C7-N8	1.467
C3-N9	1.428
N9-C10	1.454
N9-C11	1.456

angle	value (degrees)
C1-C2-C3	124.5
C2-C3-O4	111.0
C2-C3-N9	111.7
O4-C3-N9	110.7
C3-O4-C5	115.4
O4-C5-C6	122.6
C5-C6-C7	124.7
C6-C7-N8	109.5
C3-N9-C10	112.1
C3-N9-C11	113.9
C10-N9-C11	111.0

C=C[C@]1(N)CC[C@H]2CCO[C@H]2CC1

bond	length (Å)
C1=C2	1.331
C2-C3	1.514
C3-N4	1.460
C3-C5	1.537
C5-C6	1.527
C6-C7	1.523
C7-C8	1.537
C8-C9	1.517
C9-O10	1.416
O10-C11	1.428
C11-C12	1.513
C12-C13	1.527
C13-C3	1.537
C11-C7	1.554

angle	value (degrees)
C1-C2-C3	126.3
C2-C3-N4	114.2
C2-C3-C5	107.0
C2-C3-C13	106.9
N4-C3-C5	107.7
N4-C3-C13	107.9
C5-C3-C13	113.3
C3-C5-C6	116.3
C5-C6-C7	114.6
C6-C7-C8	112.4
C6-C7-C11	116.5
C8-C7-C11	103.1
C7-C8-C9	102.6
C8-C9-O10	103.8